# Enthalpies of isomers (computed, gas phase, 298.15 K)

## C11H20ClN3O (±0.7 kcal/mol)

{"isomer": "CC[C@@H](CNCc1noc(Cl)n1)C(C)(C)C", "delta_h_relative_to_the_lowest_isomer_listed_kcal_per_mol": 9.4}
{"isomer": "C=C[C@@H]1[C@@H](NCCO)N[C@H]2[C@@H]1NCC[C@H]2Cl", "delta_h_relative_to_the_lowest_isomer_listed_kcal_per_mol": 0.0}
{"isomer": "C=CN1C[C@@]2(N(C)CN(C)CCl)CCO[C@@H]12", "delta_h_relative_to_the_lowest_isomer_listed_kcal_per_mol": 28.0}

## C13H16N6O2 (±0.3 kcal/mol)

{"isomer": "C[C@@H](c1nccc(C(=O)[C@H]2CCCNC2)n1)c1nnno1", "delta_h_relative_to_the_lowest_isomer_listed_kcal_per_mol": 0.3}
{"isomer": "C[C@@H](c1nccc(C(=O)[C@@H]2CCCNC2)n1)c1nnno1", "delta_h_relative_to_the_lowest_isomer_listed_kcal_per_mol": 0.0}

## C4H6ClNS (±0.17 kcal/mol)

{"isomer": "S/N=C\\C=C/CCl", "delta_h_relative_to_the_lowest_isomer_listed_kcal_per_mol": 3.2}
{"isomer": "S/N=C/C=C/CCl", "delta_h_relative_to_the_lowest_isomer_listed_kcal_per_mol": 0.0}
{"isomer": "S/N=C\\C=C\\CCl", "delta_h_relative_to_the_lowest_isomer_listed_kcal_per_mol": 1.2}
{"isomer": "S/N=C/C=C\\CCl", "delta_h_relative_to_the_lowest_isomer_listed_kcal_per_mol": 2.0}

## C6H14O (±0.3 kcal/mol)

{"isomer": "CC[C@@H](C)COC", "delta_h_relative_to_the_lowest_isomer_listed_kcal_per_mol": 15.6}
{"isomer": "CCCC(C)(C)O", "delta_h_relative_to_the_lowest_isomer_listed_kcal_per_mol": 0.0}

## C13H22BrN3O (±0.8 kcal/mol)

{"isomer": "CC(C)[C@@H](O)CNCc1cccc([C@@H](N)CBr)n1", "delta_h_relative_to_the_lowest_isomer_listed_kcal_per_mol": 0.0}
{"isomer": "CN(C)[C@@H]1CC[C@@H](Br)[C@H](CCCc2cnno2)C1", "delta_h_relative_to_the_lowest_isomer_listed_kcal_per_mol": 39.8}

## C4H7NOS (±0.17 kcal/mol)

{"isomer": "CC(=O)/C=N\\CS", "delta_h_relative_to_the_lowest_isomer_listed_kcal_per_mol": 5.2}
{"isomer": "CC(=O)/C=N/CS", "delta_h_relative_to_the_lowest_isomer_listed_kcal_per_mol": 0.0}

## C14H19N3O5S2 (±0.3 kcal/mol)

{"isomer": "CO[C@@H]1CCO[C@H]2SCCC[C@@]12C(=O)c1nnccc1S(N)(=O)=O", "delta_h_relative_to_the_lowest_isomer_listed_kcal_per_mol": 0.0}
{"isomer": "CO[C@@H]1CCO[C@H]2SCCC[C@]12C(=O)c1nnccc1S(N)(=O)=O", "delta_h_relative_to_the_lowest_isomer_listed_kcal_per_mol": 7.8}
{"isomer": "CO[C@@H]1CCO[C@@H]2SCCC[C@]21C(=O)c1nnccc1S(N)(=O)=O", "delta_h_relative_to_the_lowest_isomer_listed_kcal_per_mol": 7.9}
{"isomer": "CO[C@@H]1CCO[C@@H]2SCCC[C@@]21C(=O)c1nnccc1S(N)(=O)=O", "delta_h_relative_to_the_lowest_isomer_listed_kcal_per_mol": 3.9}

## C11H8O3 (±0.6 kcal/mol)

{"isomer": "C#CCOC(=O)c1cccc(C=O)c1", "delta_h_relative_to_the_lowest_isomer_listed_kcal_per_mol": 17.2}
{"isomer": "O=c1ccoc(Oc2ccccc2)c1", "delta_h_relative_to_the_lowest_isomer_listed_kcal_per_mol": 0.0}
{"isomer": "O=C=C(Cc1ccco1)c1ccco1", "delta_h_relative_to_the_lowest_isomer_listed_kcal_per_mol": 26.6}